## Reaction enthalpies from bond strengths (calculated, isolated molecules, 298.15 K, bond dissociation enthalpies in kJ/mol, ±2 kJ/mol)

Cc1nnccc1CN + ClCl → Cl + Cc1nnccc1C(N)Cl
Broken: H-C in Cc1nnccc1CN 325.0, Cl-Cl in ClCl 242.0
Formed: H-Cl in Cl 431.1, C-Cl in Cc1nnccc1C(N)Cl 273.2
ΔH = 567.0 - 704.3 = -137.3 kJ/mol

Cc1nncn1CCO + CCl → C + Cc1nnc(Cl)n1CCO
Broken: H-C in Cc1nncn1CCO 492.0, C-Cl in CCl 349.7
Formed: H-C in C 438.0, C-Cl in Cc1nnc(Cl)n1CCO 418.1
ΔH = 841.7 - 856.1 = -14.4 kJ/mol